# Effects of one substituent, computed (gas phase, 298.15 K, machine-learned potential, ±3 kJ/mol)

## Bond dissociation enthalpy

substituent	molecule	product	bond dissociation enthalpy (kJ/mol)
carbamoyl	Cc1ccc(CC(=O)CC(N)=O)cc1	Cc1ccc([CH]C(=O)CC(N)=O)cc1 + [H]	346.4
difluoromethyl	Cc1ccc(CC(=O)CC(F)F)cc1	Cc1ccc([CH]C(=O)CC(F)F)cc1 + [H]	347.3
cyano	Cc1ccc(CC(=O)CC#N)cc1	Cc1ccc([CH]C(=O)CC#N)cc1 + [H]	348.3
H	CC(=O)Cc1ccc(C)cc1	CC(=O)[CH]c1ccc(C)cc1 + [H]	348.8
silyl	Cc1ccc(CC(=O)C[SiH3])cc1	Cc1ccc([CH]C(=O)C[SiH3])cc1 + [H]	350.9
cyclobutyl	Cc1ccc(CC(=O)CC2CCC2)cc1	Cc1ccc([CH]C(=O)CC2CCC2)cc1 + [H]	354.4

## Hydrolysis of the C(=O)-O bond with O

substituent	molecule	product	reaction enthalpy (kJ/mol)
fluoro	CC(C)(C)CC(=O)OCF	CC(C)(C)CC(=O)O + OCF	0.4
methylsulfonyl	CC(C)(C)CC(=O)OCS(C)(=O)=O	CC(C)(C)CC(=O)O + CS(=O)(=O)CO	2.9
nitro	CC(C)(C)CC(=O)OC[N+](=O)[O-]	CC(C)(C)CC(=O)O + O=[N+]([O-])CO	3.7
chloro	CC(C)(C)CC(=O)OCCl	CC(C)(C)CC(=O)O + OCCl	5.4
methoxy	COCOC(=O)CC(C)(C)C	CC(C)(C)CC(=O)O + COCO	6.1
bromo	CC(C)(C)CC(=O)OCBr	CC(C)(C)CC(=O)O + OCBr	6.3
formyl	CC(C)(C)CC(=O)OCC=O	CC(C)(C)CC(=O)O + O=CCO	6.7
carbamoyl	CC(C)(C)CC(=O)OCC(N)=O	CC(C)(C)CC(=O)O + NC(=O)CO	7.3
acetyl	CC(=O)COC(=O)CC(C)(C)C	CC(=O)CO + CC(C)(C)CC(=O)O	7.3
trifluoromethyl	CC(C)(C)CC(=O)OCC(F)(F)F	CC(C)(C)CC(=O)O + OCC(F)(F)F	9.0
carboxy	CC(C)(C)CC(=O)OCC(=O)O	CC(C)(C)CC(=O)O + O=C(O)CO	9.3
2-oxopropyl	CC(=O)CCOC(=O)CC(C)(C)C	CC(=O)CCO + CC(C)(C)CC(=O)O	10.6
aminomethyl	CC(C)(C)CC(=O)OCCN	CC(C)(C)CC(=O)O + NCCO	12.1
methylthio	CSCOC(=O)CC(C)(C)C	CC(C)(C)CC(=O)O + CSCO	12.7
cyano	CC(C)(C)CC(=O)OCC#N	CC(C)(C)CC(=O)O + N#CCO	13.0
dihydroxyboryl	CC(C)(C)CC(=O)OCB(O)O	CC(C)(C)CC(=O)O + OCB(O)O	13.2
acetamido	CC(=O)NCOC(=O)CC(C)(C)C	CC(=O)NCO + CC(C)(C)CC(=O)O	13.4
ethynyl	C#CCOC(=O)CC(C)(C)C	C#CCO + CC(C)(C)CC(=O)O	14.5
hydroxy	CC(C)(C)CC(=O)OCO	CC(C)(C)CC(=O)O + OCO	15.2
mercapto	CC(C)(C)CC(=O)OCS	CC(C)(C)CC(=O)O + OCS	15.5
amino	CC(C)(C)CC(=O)OCN	CC(C)(C)CC(=O)O + NCO	15.9
vinyl	C=CCOC(=O)CC(C)(C)C	C=CCO + CC(C)(C)CC(=O)O	16.9
hydroxymethyl	CC(C)(C)CC(=O)OCCO	CC(C)(C)CC(=O)O + OCCO	18.3
dimethylamino	CN(C)COC(=O)CC(C)(C)C	CC(C)(C)CC(=O)O + CN(C)CO	19.1
benzyl	CC(C)(C)CC(=O)OCCc1ccccc1	CC(C)(C)CC(=O)O + OCCc1ccccc1	19.2
cyclopropyl	CC(C)(C)CC(=O)OCC1CC1	CC(C)(C)CC(=O)O + OCC1CC1	19.9
methyl	CCOC(=O)CC(C)(C)C	CC(C)(C)CC(=O)O + CCO	19.9
H	COC(=O)CC(C)(C)C	CC(C)(C)CC(=O)O + CO	20.5
ethyl	CCCOC(=O)CC(C)(C)C	CC(C)(C)CC(=O)O + CCCO	21.5
isopropyl	CC(C)COC(=O)CC(C)(C)C	CC(C)(C)CC(=O)O + CC(C)CO	21.9
tert-butyl	CC(C)(C)COC(=O)CC(C)(C)C	CC(C)(C)CC(=O)O + CC(C)(C)CO	22.0
phenyl	CC(C)(C)CC(=O)OCc1ccccc1	CC(C)(C)CC(=O)O + OCc1ccccc1	22.2